Calculated positions (Å), relaxed molecules. Atoms in no particular order

34
C14H19N
C -0.658 -0.752 0.723
C -1.080 -2.145 1.266
H -0.568 -1.113 -1.409
C -1.834 0.118 0.593
C 0.654 0.588 -0.969
C -2.029 -2.848 0.298
C 2.195 4.537 -1.823
H 3.378 2.534 -0.398
H 1.535 5.301 -1.414
H -1.117 -1.454 3.325
H -2.923 -2.251 0.119
H -2.340 -3.804 0.719
H 3.184 4.679 -1.391
H -1.549 -3.048 -0.660
C 0.419 2.762 -2.005
N -2.779 0.770 0.460
H -0.113 -3.926 1.992
H 0.893 -2.483 2.114
C -1.780 -1.948 2.611
C 1.903 0.982 -0.497
C 0.100 -0.767 -0.620
H 2.267 4.708 -2.897
H -2.064 -2.914 3.027
C 0.166 -3.001 1.486
C 2.404 2.251 -0.773
H -2.680 -1.345 2.507
H -1.060 1.215 -2.101
H -0.171 3.452 -2.593
C 1.668 3.161 -1.527
C -0.082 1.496 -1.731
H 0.650 -3.273 0.550
H 0.920 -1.480 -0.541
H -0.004 -0.292 1.470
H 2.495 0.290 0.090

SMILES: Cc1ccc(C[C@@H](C#N)C(C)(C)C)cc1

19
C5H9F3OSi
C -2.301 -0.003 1.118
C 2.606 0.253 -0.581
C 1.340 -0.451 -0.204
H 2.089 0.790 -2.553
C -2.605 -1.108 0.131
C 2.825 0.835 -1.761
H 1.549 -1.358 0.369
H -2.536 0.941 0.622
H -0.225 1.795 0.009
F -3.883 -1.038 -0.256
Si 0.305 0.694 0.842
H 3.368 0.325 0.187
H 1.131 1.228 1.938
H -2.967 -0.134 1.969
H 0.774 -0.740 -1.090
F -2.397 -2.318 0.644
F -1.843 -1.003 -0.966
H 3.747 1.360 -1.965
O -0.978 -0.067 1.551

SMILES: C=CC[SiH2]OCC(F)(F)F

22
C6H10BNO4
H 1.000 -0.593 1.134
C 2.190 0.798 0.041
H 0.922 -0.802 -0.627
O -0.196 0.756 0.126
O -4.190 -1.099 0.543
H -4.011 -3.424 0.932
B -3.014 -1.798 0.613
O 3.529 2.056 -1.477
C -1.595 -1.196 0.448
H -0.754 -1.875 0.488
O -3.099 -3.138 0.845
H 0.460 1.505 -1.726
C -1.379 0.113 0.271
C 3.107 0.863 1.007
C 2.445 1.566 -1.226
H 4.000 1.450 0.859
H 1.512 2.245 -2.877
C 0.976 -0.066 0.180
H 2.978 0.327 1.937
H -2.179 0.842 0.230
N 1.389 1.637 -2.085
H -4.089 -0.165 0.367

SMILES: C=C(CO/C=C/B(O)O)C(N)=O

15
C5H6N2O2
H 1.415 3.795 -0.386
C -0.629 -0.002 0.041
C -0.651 -1.343 0.149
C 1.708 2.753 -0.331
C -1.839 -2.121 0.289
H 2.230 2.451 -1.235
O 1.745 0.153 -0.134
O 0.490 2.017 -0.191
C 0.660 0.685 -0.101
H 0.299 -1.866 0.128
N -1.749 -3.424 0.391
H -1.527 0.598 0.052
H -2.840 -1.726 0.323
H 2.354 2.580 0.524
N -1.667 -4.552 0.479

SMILES: COC(=O)/C=C/C=[N+]=[N-]

22
C6H13O2P
H -2.187 -0.077 -3.292
H 0.031 0.487 2.605
C -0.329 -0.533 2.473
H -1.389 -0.516 2.226
H 3.041 -1.494 1.074
H -1.513 0.263 -0.132
C 0.611 -0.124 -0.158
C -0.778 0.891 -2.016
C -0.747 -0.064 -0.842
H -1.050 -1.055 -1.189
P 0.619 -1.416 1.171
O 0.978 1.145 0.360
H -2.897 1.099 -2.200
C -2.036 0.904 -2.840
H 2.497 -0.093 2.019
H 1.353 -0.456 -0.895
O 0.163 1.612 -2.277
H 1.050 1.724 -0.407
C 2.316 -1.145 1.808
H -0.217 -1.082 3.408
H 2.451 -1.730 2.717
H -1.968 1.661 -3.614

SMILES: CC(=O)C[C@@H](O)P(C)C

16
C7H8O
C -2.610 -1.319 -1.223
H 1.403 0.320 2.432
O 2.356 0.832 0.666
C 0.429 0.564 -0.780
H 0.741 1.746 1.606
H 2.322 1.843 2.412
H 1.300 -0.936 0.472
H -2.601 0.087 0.409
H 2.318 -0.427 -0.890
C 1.626 -0.078 -0.125
C -3.147 -2.167 -1.893
C -2.011 -0.314 -0.406
H -3.610 -2.914 -2.488
H 0.619 1.417 -1.422
C 1.659 1.203 1.837
C -0.792 0.141 -0.606

SMILES: C#CC=C=CCOC

20
C8H8O4
C -0.512 -1.078 3.812
C 0.533 1.721 -2.182
C -0.509 -1.719 -0.904
C -0.352 0.417 0.444
O -0.985 -2.331 0.026
H 0.380 -0.657 4.267
H -1.365 -0.983 4.473
H -0.332 -2.119 3.556
H 0.978 1.524 -4.239
O -0.860 -0.340 2.631
C 0.920 2.181 -3.381
H 0.460 2.381 -1.331
C 0.051 -0.391 1.674
H 1.180 3.218 -3.528
O 1.123 -0.936 1.735
C 0.192 0.328 -2.001
H -0.305 -2.213 -1.870
O -0.677 1.577 0.559
C -0.196 -0.282 -0.860
H 0.276 -0.300 -2.885

SMILES: C=C/C=C(/C=O)C(=O)C(=O)OC

23
C10H10O2S
C 2.058 -2.133 -2.132
H 0.919 -1.381 -3.791
H -2.297 0.305 -0.768
C 0.248 -0.559 -1.932
H 1.575 -1.266 1.109
C 1.433 -1.288 0.038
S 0.119 0.990 1.816
H -2.953 2.330 0.666
C -0.455 0.317 0.280
C -1.729 0.662 0.081
O 0.089 -0.039 2.820
C -2.388 1.521 1.126
C 2.244 -2.090 -0.755
C -1.285 2.078 2.025
H 3.022 -2.682 -0.294
C 0.421 -0.521 -0.545
H -0.956 3.062 1.701
H -1.530 2.092 3.083
H -0.512 0.058 -2.392
C 1.058 -1.364 -2.719
O 1.322 1.744 1.630
H 2.693 -2.755 -2.747
H -3.096 0.919 1.698

SMILES: O=S1(=O)CCC=C1c1ccccc1